Vibrations (calculated, isolated molecules, harmonic)

**Cn1cc(S[C@@H](F)[C@@H]2C[C@@H]2S)cc1S, C9H12FNS3**

Harmonic vibrations (cm^-1): 20, 27, 50, 68, 71, 121, 150, 183, 186, 201, 229, 241, 252, 292, 307, 340, 370, 402, 457, 491, 538, 542, 620, 649, 677, 729, 757, 793, 834, 852, 868, 912, 953, 970, 974, 1019, 1045, 1071, 1080, 1092, 1094, 1137, 1138, 1154, 1181, 1209, 1234, 1275, 1320, 1328, 1349, 1391, 1404, 1439, 1458, 1491, 1494, 1500, 1528, 1556, 2661, 2681, 3059, 3098, 3134, 3145, 3160, 3172, 3181, 3240, 3255, 3264
Zero-point energy: 5.280 eV
Entropy at 298.15 K (vibrations below 60 cm^-1 counted as 60): 533.8 J/(mol K)
Rotational constants (GHz): 0.794, 0.265, 0.235

**Cn1cc(S[C@@H](F)[C@@H]2C[C@H]2S)cc1S, C9H12FNS3**

Harmonic vibrations (cm^-1): 18, 40, 49, 54, 75, 95, 152, 184, 188, 197, 223, 238, 245, 286, 306, 355, 364, 411, 439, 454, 504, 539, 620, 651, 708, 729, 764, 793, 839, 857, 895, 943, 955, 970, 974, 1008, 1032, 1068, 1082, 1093, 1108, 1114, 1138, 1153, 1188, 1212, 1226, 1257, 1298, 1332, 1349, 1393, 1403, 1436, 1458, 1491, 1492, 1499, 1527, 1557, 2661, 2692, 3059, 3062, 3136, 3144, 3159, 3168, 3184, 3242, 3254, 3263
Zero-point energy: 5.273 eV
Entropy at 298.15 K (vibrations below 60 cm^-1 counted as 60): 536.9 J/(mol K)
Rotational constants (GHz): 0.643, 0.329, 0.262

**Cn1cc(S[C@@H](F)[C@H]2C[C@@H]2S)cc1S, C9H12FNS3**

Harmonic vibrations (cm^-1): 23, 45, 54, 86, 90, 118, 165, 184, 200, 208, 241, 255, 270, 282, 303, 331, 377, 402, 440, 457, 538, 615, 621, 653, 701, 732, 764, 786, 823, 833, 861, 947, 949, 963, 973, 1012, 1024, 1072, 1081, 1093, 1112, 1115, 1138, 1147, 1153, 1208, 1231, 1285, 1288, 1343, 1352, 1395, 1404, 1415, 1456, 1486, 1490, 1502, 1528, 1556, 2644, 2684, 3057, 3070, 3135, 3148, 3159, 3185, 3198, 3246, 3259, 3260
Zero-point energy: 5.283 eV
Entropy at 298.15 K (vibrations below 60 cm^-1 counted as 60): 525.4 J/(mol K)
Rotational constants (GHz): 0.712, 0.380, 0.307

**Cn1cc(S[C@@H](F)[C@H]2C[C@H]2S)cc1S, C9H12FNS3**

Harmonic vibrations (cm^-1): 23, 30, 38, 70, 76, 110, 143, 172, 184, 198, 228, 244, 246, 280, 317, 348, 375, 414, 457, 490, 527, 540, 619, 650, 680, 730, 786, 794, 834, 848, 861, 912, 954, 965, 971, 1003, 1045, 1073, 1080, 1092, 1096, 1136, 1137, 1154, 1184, 1209, 1227, 1263, 1326, 1330, 1349, 1391, 1404, 1437, 1457, 1491, 1494, 1500, 1528, 1556, 2661, 2691, 3057, 3091, 3133, 3144, 3159, 3172, 3181, 3238, 3259, 3262
Zero-point energy: 5.277 eV
Entropy at 298.15 K (vibrations below 60 cm^-1 counted as 60): 535.0 J/(mol K)
Rotational constants (GHz): 0.902, 0.233, 0.215

**Cn1cc([N+](=O)[O-])c(Cl)n1, C4H4ClN3O2**

Harmonic vibrations (cm^-1): 52, 70, 147, 163, 199, 234, 303, 375, 423, 486, 609, 616, 672, 739, 765, 844, 851, 1018, 1088, 1125, 1159, 1171, 1331, 1377, 1399, 1463, 1469, 1487, 1495, 1540, 1577, 1595, 3072, 3159, 3173, 3287
Zero-point energy: 2.513 eV
Entropy at 298.15 K (vibrations below 60 cm^-1 counted as 60): 400.2 J/(mol K)
Rotational constants (GHz): 1.502, 1.075, 0.629

**Cn1cc2c(C(C)(C)C)cncc2n1, C11H15N3**

Harmonic vibrations (cm^-1): 43, 67, 109, 136, 155, 211, 250, 252, 273, 278, 325, 332, 336, 338, 399, 412, 501, 527, 574, 589, 622, 649, 660, 752, 753, 801, 835, 900, 901, 946, 954, 955, 961, 1019, 1032, 1050, 1052, 1089, 1118, 1155, 1198, 1234, 1244, 1258, 1316, 1324, 1345, 1391, 1399, 1401, 1418, 1430, 1438, 1463, 1484, 1486, 1487, 1492, 1495, 1509, 1512, 1522, 1528, 1538, 1595, 1649, 3032, 3032, 3036, 3070, 3106, 3106, 3112, 3115, 3122, 3126, 3154, 3170, 3173, 3212, 3272
Zero-point energy: 6.714 eV
Entropy at 298.15 K (vibrations below 60 cm^-1 counted as 60): 468.7 J/(mol K)
Rotational constants (GHz): 1.107, 0.567, 0.409